**Calculated tautomers (gas phase, 298.15 K, ±1.4 kJ/mol)**

tautomer A	tautomer B	ΔH (A to B) (kJ/mol)	ΔG (A to B) (kJ/mol)	B at equilibrium (%)
O=[N+]([O-])C1CN1Cl	[O-][N+](O)=C1CN1Cl	121.4	117.9	<1